# Reaction energies (calculated, isolated molecules, 298.15 K, ±0.4 to 1.1 kcal/mol)

reaction	type	ΔH (kcal/mol)	Gibbs energy of reaction (kcal/mol)	log10 K
N#CC(O)CCl + chlorine (ClCl) → N#CC(O)(Cl)CCl + hydrogen chloride (Cl)	chlorination of a saturated carbon	-26.9	-26.1	19.1
N#CC(O)CCl + methane (C) → hydrogen cyanide (C#N) + CC(O)CCl	exchange of groups with methane	1.8	1.5	-1.1
N#CC(O)COc1ccccc1 + chlorine (ClCl) → N#CC(O)(Cl)COc1ccccc1 + hydrogen chloride (Cl)	chlorination of a saturated carbon	-27.3	-26.5	19.4
N#CC(O)COc1ccccc1 + methane (C) → CCOc1ccccc1 + N#CCO	exchange of groups with methane	5.3	2.6	-1.9
N#CC(O)CS + methane (C) → CCS + N#CCO	exchange of groups with methane	7.9	5.2	-3.8
N#CC(O)CS → N#CC(=O)CS + hydrogen ([H][H])	loss of hydrogen from the alcohol	22.7	13.1	-9.6
N#CC(O)Cc1ccc(Cl)cc1 + water (O) → NC(=O)C(O)Cc1ccc(Cl)cc1	addition of water to the C≡N bond	-23.0	-11.2	8.2
N#CC(O)Cc1ccc(Cl)cc1 + chlorine (ClCl) → N#CC(O)Cc1ccc(Cl)cc1Cl + hydrogen chloride (Cl)	chlorination of the aromatic ring	-28.4	-27.9	20.4
N#CCC(O)(C#N)CBr → N#CC=C(C#N)CBr + water (O)	loss of water	9.0	-2.6	1.9
N#CCC(O)(C#N)CBr + water (O) → N#CCC(O)(CBr)C(N)=O	addition of water to the C≡N bond	-25.7	-13.9	10.2
N#CCC(O)(C#N)COC(F)(F)F + chlorine (ClCl) → N#CC(Cl)C(O)(C#N)COC(F)(F)F + hydrogen chloride (Cl)	chlorination of a saturated carbon	-21.1	-20.3	14.9
N#CCC(O)(C#N)COC(F)(F)F + water (O) → N#CC(O)(COC(F)(F)F)CC(N)=O	addition of water to the C≡N bond	-23.9	-12.1	8.9
N#CCC(O)(C#N)c1ccco1 → N#CC=C(C#N)c1ccco1 + water (O)	loss of water	1.8	-9.5	7.0
N#CCC(O)(C#N)c1ccco1 + chlorine (ClCl) → N#CCC(O)(C#N)c1occc1Cl + hydrogen chloride (Cl)	chlorination of the aromatic ring	-24.6	-23.8	17.4
N#Cc1ccc(CC(O)(C#N)c2cccs2)cc1 + chlorine (ClCl) → N#Cc1ccc(C(Cl)C(O)(C#N)c2cccs2)cc1 + hydrogen chloride (Cl)	chlorination of a saturated carbon	-25.9	-24.8	18.2
N#Cc1ccc(CC(O)(C#N)c2cccs2)cc1 + nitric acid (O[N+](=O)[O-]) → N#Cc1ccc(CC(O)(C#N)c2cc([N+](=O)[O-])cs2)cc1 + water (O)	nitration of the aromatic ring with nitric acid	-26.4	-24.6	18.0